Conformers, calculated (gas phase, atoms numbered as in the SMILES, hydrogens last, ±0.4 kJ/mol)

O=C(CS)[C@H](O)CF

| conformer | shape | relative energy (kJ/mol) |
| --- | --- | --- |
| 1 | O1-C2-C3-S4 -125°; C2-C3-S4-H11 63°; O1-C2-C5-O6 -7°; C2-C5-O6-H13 3°; C2-C5-C7-F8 46°; hydrogen bond O6-H···O1 2.00 Å | 0.0 |
| 2 | O1-C2-C3-S4 -120°; C2-C3-S4-H11 -83°; O1-C2-C5-O6 0°; C2-C5-O6-H13 1°; C2-C5-C7-F8 -71°; hydrogen bond O6-H···O1 1.97 Å | 0.9 |
| 3 | O1-C2-C3-S4 83°; C2-C3-S4-H11 87°; O1-C2-C5-O6 -2°; C2-C5-O6-H13 1°; C2-C5-C7-F8 -72°; hydrogen bond O6-H···O1 1.97 Å | 2.2 |
| 4 | O1-C2-C3-S4 -25°; C2-C3-S4-H11 38°; O1-C2-C5-O6 1°; C2-C5-O6-H13 0°; C2-C5-C7-F8 -69°; hydrogen bond O6-H···O1 1.98 Å | 2.3 |
| 5 | O1-C2-C3-S4 7°; C2-C3-S4-H11 -12°; O1-C2-C5-O6 -177°; C2-C5-O6-H13 -85°; C2-C5-C7-F8 70° | 6.8 |

CSc1[nH]c(C#N)cc1CN

| conformer | shape | relative energy (kJ/mol) |
| --- | --- | --- |
| 1 | C1-S2-C3-N4 -102°; C8-C9-C10-N11 97°; C9-C10-N11-H19 -62° | 0.0 |
| 2 | C1-S2-C3-N4 -95°; C8-C9-C10-N11 -101°; C9-C10-N11-H19 56° | 3.9 |
| 3 | C1-S2-C3-N4 -94°; C8-C9-C10-N11 42°; C9-C10-N11-H19 64° | 4.9 |
| 4 | C1-S2-C3-N4 -87°; C8-C9-C10-N11 -84°; C9-C10-N11-H19 176° | 9.3 |
| 5 | C1-S2-C3-N4 -134°; C8-C9-C10-N11 -137°; C9-C10-N11-H19 54° | 10.4 |

O=C(CF)OCCO

| conformer | shape | relative energy (kJ/mol) |
| --- | --- | --- |
| 1 | O1-C2-C3-F4 177°; O1-C2-O5-C6 -1°; C2-O5-C6-C7 179°; O5-C6-C7-O8 63°; C6-C7-O8-H15 -61° | 0.0 |
| 2 | O1-C2-C3-F4 4°; O1-C2-O5-C6 5°; C2-O5-C6-C7 -71°; O5-C6-C7-O8 95°; C6-C7-O8-H15 -48°; hydrogen bond O8-H···O1 1.94 Å | 1.0 |
| 3 | O1-C2-C3-F4 1°; O1-C2-O5-C6 0°; C2-O5-C6-C7 -178°; O5-C6-C7-O8 -64°; C6-C7-O8-H15 61° | 2.2 |
| 4 | O1-C2-C3-F4 -2°; O1-C2-O5-C6 -1°; C2-O5-C6-C7 83°; O5-C6-C7-O8 178°; C6-C7-O8-H15 76° | 7.4 |
| 5 | O1-C2-C3-F4 2°; O1-C2-O5-C6 2°; C2-O5-C6-C7 179°; O5-C6-C7-O8 -70°; C6-C7-O8-H15 176° | 7.7 |

O=C(O)[C@H](C#Cc1cnc2scnc2c1)CS

| conformer | shape | relative energy (kJ/mol) |
| --- | --- | --- |
| 1 | O1-C2-O3-H18 -2°; O1-C2-C4-C5 113°; C2-C4-C16-S17 -172°; C4-C16-S17-H25 -61° | 0.0 |
| 2 | O1-C2-O3-H18 -1°; O1-C2-C4-C5 120°; C2-C4-C16-S17 -171°; C4-C16-S17-H25 -63° | 0.5 |
| 3 | O1-C2-O3-H18 2°; O1-C2-C4-C5 -2°; C2-C4-C16-S17 57°; C4-C16-S17-H25 59° | 0.6 |
| 4 | O1-C2-O3-H18 -1°; O1-C2-C4-C5 140°; C2-C4-C16-S17 68°; C4-C16-S17-H25 -75° | 1.1 |
| 5 | O1-C2-O3-H18 0°; O1-C2-C4-C5 -147°; C2-C4-C16-S17 -171°; C4-C16-S17-H25 -64° | 2.9 |

O=CCOc1ccc(C(=O)Nc2ccc(CCO)cc2O)cn1

| conformer | shape | relative energy (kJ/mol) |
| --- | --- | --- |
| 1 | O1-C2-C3-O4 173°; C2-C3-O4-C5 -68°; C3-O4-C5-C6 -177°; C7-C8-C9-O10 20°; C8-C9-N11-C12 176°; hydrogen bond O21-H···O10 1.69 Å | 0.0 |
| 2 | O1-C2-C3-O4 -173°; C2-C3-O4-C5 68°; C3-O4-C5-C6 175°; C7-C8-C9-O10 -159°; C8-C9-N11-C12 174°; hydrogen bond O21-H···O10 1.69 Å | 3.5 |
| 3 | O1-C2-C3-O4 -174°; C2-C3-O4-C5 69°; C3-O4-C5-C6 176°; C7-C8-C9-O10 157°; C8-C9-N11-C12 173°; hydrogen bond O21-H···O10 1.67 Å | 4.7 |
| 4 | O1-C2-C3-O4 172°; C2-C3-O4-C5 -68°; C3-O4-C5-C6 -176°; C7-C8-C9-O10 -19°; C8-C9-N11-C12 -176°; hydrogen bond O21-H···O10 1.69 Å | 5.1 |
| 5 | O1-C2-C3-O4 -173°; C2-C3-O4-C5 68°; C3-O4-C5-C6 176°; C7-C8-C9-O10 -14°; C8-C9-N11-C12 178° | 12.7 |

C[Si](C)(C)CC=C=CC(=O)O

| conformer | shape | relative energy (kJ/mol) |
| --- | --- | --- |
| 1 | C1-Si2-C5-C6 -171°; Si2-C5-C6-C7 -98°; C7-C8-C9-O10 1°; C8-C9-O11-H25 -180° | 0.0 |
| 2 | C1-Si2-C5-C6 69°; Si2-C5-C6-C7 -102°; C7-C8-C9-O10 -179°; C8-C9-O11-H25 -180° | 0.6 |
| 3 | C1-Si2-C5-C6 -65°; Si2-C5-C6-C7 102°; C7-C8-C9-O10 180°; C8-C9-O11-H25 180° | 3.5 |
| 4 | C1-Si2-C5-C6 -65°; Si2-C5-C6-C7 -114°; C7-C8-C9-O10 177°; C8-C9-O11-H25 -1° | 12.0 |